Computed enthalpies of homolysis (gas phase, 298.15 K, some bonds left out, ±2 kJ/mol):

COCC=C(C)c1ccc(OC)cc1

bond: radicals formed; enthalpy of homolysis (kJ/mol)
C-O: [CH3] + COc1ccc(C(C)=CC[O])cc1; 352.7
C-O: C[O] + [CH2]C=C(C)c1ccc(OC)cc1; 277.8
C-C: [CH2]OC + [CH]=C(C)c1ccc(OC)cc1; 404.9
C-C: COCC=[C]c1ccc(OC)cc1 + [CH3]; 392.3
C-C: C[C]=CCOC + COc1cc[c]cc1; 474.5
C-O: COCC=C(C)c1cc[c]cc1 + C[O]; 426.4
C-O: COCC=C(C)c1ccc([O])cc1 + [CH3]; 265.3
C-H: [CH2]OCC=C(C)c1ccc(OC)cc1 + [H]; 405.9
C-H: CO[CH]C=C(C)c1ccc(OC)cc1 + [H]; 325.1
C-H: COC[C]=C(C)c1ccc(OC)cc1 + [H]; 456.5
C-H: [CH2]C(=CCOC)c1ccc(OC)cc1 + [H]; 367.8
C-H: COCC=C(C)c1[c]cc(OC)cc1 + [H]; 468.6
C-H: COCC=C(C)c1c[c]c(OC)cc1 + [H]; 474.0
C-H: [CH2]Oc1ccc(C(C)=CCOC)cc1 + [H]; 408.1

COc1ccc(C(C)=CCC(C)=O)cc1

C-O: [CH3] + CC(=O)CC=C(C)c1ccc([O])cc1; 262.3
C-O: C[O] + CC(=O)CC=C(C)c1cc[c]cc1; 424.5
C-C: COc1cc[c]cc1 + C[C]=CCC(C)=O; 475.2
C-C: COc1ccc([C]=CCC(C)=O)cc1 + [CH3]; 389.9
C-C: [CH]=C(C)c1ccc(OC)cc1 + [CH2]C(C)=O; 395.5
C-C: [CH2]C=C(C)c1ccc(OC)cc1 + C[C]=O; 270.0
C-C: COc1ccc(C(C)=CC[C]=O)cc1 + [CH3]; 350.9
C-H: [CH2]Oc1ccc(C(C)=CCC(C)=O)cc1 + [H]; 406.9
C-H: COc1[c]cc(C(C)=CCC(C)=O)cc1 + [H]; 468.7
C-H: COc1c[c]c(C(C)=CCC(C)=O)cc1 + [H]; 468.7
C-H: [CH2]C(=CCC(C)=O)c1ccc(OC)cc1 + [H]; 364.8
C-H: COc1ccc(C(C)=[C]CC(C)=O)cc1 + [H]; 453.2
C-H: COc1ccc(C(C)=C[CH]C(C)=O)cc1 + [H]; 318.1
C-H: [CH2]C(=O)CC=C(C)c1ccc(OC)cc1 + [H]; 402.7

COc1ccc(C(C)=CO)cc1

C-O: [CH3] + CC(=CO)c1ccc([O])cc1; 260.0
C-O: C[O] + CC(=CO)c1cc[c]cc1; 426.3
C-C: COc1cc[c]cc1 + C[C]=CO; 485.5
C-C: COc1ccc([C]=CO)cc1 + [CH3]; 400.5
C-O: [CH]=C(C)c1ccc(OC)cc1 + [OH]; 457.3
C-H: [CH2]Oc1ccc(C(C)=CO)cc1 + [H]; 408.6
C-H: COc1[c]cc(C(C)=CO)cc1 + [H]; 475.1
C-H: COc1c[c]c(C(C)=CO)cc1 + [H]; 456.3
C-H: [CH2]C(=CO)c1ccc(OC)cc1 + [H]; 363.0
C-H: COc1ccc(C(C)=[C]O)cc1 + [H]; 459.3
O-H: COc1ccc(C(C)=C[O])cc1 + [H]; 312.9

COc1ccc(C(C)=Cc2ccc(Cl)cc2)cc1

C-O: [CH3] + CC(=Cc1ccc(Cl)cc1)c1ccc([O])cc1; 262.3
C-O: C[O] + CC(=Cc1ccc(Cl)cc1)c1cc[c]cc1; 427.2
C-C: COc1cc[c]cc1 + C[C]=Cc1ccc(Cl)cc1; 470.7
C-C: COc1ccc([C]=Cc2ccc(Cl)cc2)cc1 + [CH3]; 384.2
C-C: [CH]=C(C)c1ccc(OC)cc1 + Clc1cc[c]cc1; 486.8
C-Cl: COc1ccc(C(C)=Cc2cc[c]cc2)cc1 + [Cl]; 407.4
C-H: [CH2]Oc1ccc(C(C)=Cc2ccc(Cl)cc2)cc1 + [H]; 408.2
C-H: COc1[c]cc(C(C)=Cc2ccc(Cl)cc2)cc1 + [H]; 470.3
C-H: COc1c[c]c(C(C)=Cc2ccc(Cl)cc2)cc1 + [H]; 467.9
C-H: [CH2]C(=Cc1ccc(Cl)cc1)c1ccc(OC)cc1 + [H]; 361.1
C-H: COc1ccc(C(C)=[C]c2ccc(Cl)cc2)cc1 + [H]; 427.3
C-H: COc1ccc(C(C)=Cc2[c]cc(Cl)cc2)cc1 + [H]; 466.9
C-H: COc1ccc(C(C)=Cc2c[c]c(Cl)cc2)cc1 + [H]; 477.6

COc1ccc(C(C)=Cc2ccco2)cc1

C-O: [CH3] + CC(=Cc1ccco1)c1ccc([O])cc1; 255.9
C-O: C[O] + CC(=Cc1ccco1)c1cc[c]cc1; 426.7
C-C: COc1cc[c]cc1 + C[C]=Cc1ccco1; 477.8
C-C: COc1ccc([C]=Cc2ccco2)cc1 + [CH3]; 393.3
C-C: [CH]=C(C)c1ccc(OC)cc1 + [c]1ccco1; 526.3
C-H: [CH2]Oc1ccc(C(C)=Cc2ccco2)cc1 + [H]; 407.9
C-H: COc1[c]cc(C(C)=Cc2ccco2)cc1 + [H]; 471.9
C-H: COc1c[c]c(C(C)=Cc2ccco2)cc1 + [H]; 467.8
C-H: [CH2]C(=Cc1ccco1)c1ccc(OC)cc1 + [H]; 345.0
C-H: COc1ccc(C(C)=[C]c2ccco2)cc1 + [H]; 428.8
C-H: COc1ccc(C(C)=Cc2[c]cco2)cc1 + [H]; 496.0
C-H: COc1ccc(C(C)=Cc2c[c]co2)cc1 + [H]; 500.9
C-H: COc1ccc(C(C)=Cc2cc[c]o2)cc1 + [H]; 500.8

CSC(C)=Cc1ccco1

C-S: [CH3] + CC([S])=Cc1ccco1; 256.2
C-S: C[S] + C[C]=Cc1ccco1; 343.7
C-C: CS[C]=Cc1ccco1 + [CH3]; 390.0
C-C: [CH]=C(C)SC + [c]1ccco1; 522.4
C-H: [CH2]SC(C)=Cc1ccco1 + [H]; 391.3
C-H: [CH2]C(=Cc1ccco1)SC + [H]; 344.6
C-H: CSC(C)=[C]c1ccco1 + [H]; 415.1
C-H: CSC(C)=Cc1[c]cco1 + [H]; 495.5
C-H: CSC(C)=Cc1c[c]co1 + [H]; 502.0
C-H: CSC(C)=Cc1cc[c]o1 + [H]; 501.2

C#CC=C(C)O

C-C: [C]#C + [CH]=C(C)O; 603.3
C-C: C#CC=[C]O + [CH3]; 453.7
C-O: C#CC=[C]C + [OH]; 479.2
C-H: [C]#CC=C(C)O + [H]; 509.9
C-H: C#C[C]=C(C)O + [H]; 446.4
C-H: C#CC=C([CH2])O + [H]; 365.5

C#CC=C(O)CCCl

C-C: [C]#C + [CH]=C(O)CCCl; 602.7
C-O: C#CC=[C]CCCl + [OH]; 480.8
C-C: C#CC=[C]O + [CH2]CCl; 446.9
C-C: C#CC=C([CH2])O + [CH2]Cl; 307.1
C-Cl: C#CC=C(O)C[CH2] + [Cl]; 355.5
C-H: [C]#CC=C(O)CCCl + [H]; 514.3
C-H: C#C[C]=C(O)CCCl + [H]; 446.4
O-H: C#CC=C([O])CCCl + [H]; 341.2
C-H: C#CC=C(O)[CH]CCl + [H]; 361.2
C-H: C#CC=C(O)C[CH]Cl + [H]; 411.2